Bond strengths, calculated (gas phase, 298.15 K, from a machine-learned potential, ±2 kJ/mol)

C=CC(SC=Cc1ccc([N+](=O)[O-])cc1)P(C)C

bond: radicals formed | bond dissociation enthalpy (kJ/mol)
C-C: [CH]=CSC(C=C)P(C)C + O=[N+]([O-])c1cc[c]cc1 | 496
C-H: C=CC(SC=Cc1c[c]c([N+](=O)[O-])cc1)P(C)C + [H] (hydrogen atom) | 483
C-H: C=CC(SC=Cc1[c]cc([N+](=O)[O-])cc1)P(C)C + [H] (hydrogen atom) | 472
C-H: [CH]=CC(SC=Cc1ccc([N+](=O)[O-])cc1)P(C)C + [H] (hydrogen atom) | 466
C-H: C=[C]C(SC=Cc1ccc([N+](=O)[O-])cc1)P(C)C + [H] (hydrogen atom) | 451
C-H: C=CC(SC=[C]c1ccc([N+](=O)[O-])cc1)P(C)C + [H] (hydrogen atom) | 432
C-H: C=CC(S[C]=Cc1ccc([N+](=O)[O-])cc1)P(C)C + [H] (hydrogen atom) | 425
C-H: [CH2]P(C)C(C=C)SC=Cc1ccc([N+](=O)[O-])cc1 + [H] (hydrogen atom) | 410
C-C: [CH]=C (vinyl radical) + CP(C)[CH]SC=Cc1ccc([N+](=O)[O-])cc1 | 381
C-S: C=CC([S])P(C)C + [CH]=Cc1ccc([N+](=O)[O-])cc1 | 360
C-H: C=C[C](SC=Cc1ccc([N+](=O)[O-])cc1)P(C)C + [H] (hydrogen atom) | 340
C-P: C=CC([P]C)SC=Cc1ccc([N+](=O)[O-])cc1 + [CH3] (methyl radical) | 314
C-N: C=CC(SC=Cc1cc[c]cc1)P(C)C + O=[N+][O-] | 310
C-P: C=C[CH]SC=Cc1ccc([N+](=O)[O-])cc1 + C[P]C | 238
C-S: C=C[CH]P(C)C + O=[N+]([O-])c1ccc(C=C[S])cc1 | 211

C=CC(SC=Cc1ccco1)C(N)=O

C-C: [CH]=CSC(C=C)C(N)=O + [c]1ccco1 | 534
C-H: C=CC(SC=Cc1c[c]co1)C(N)=O + [H] (hydrogen atom) | 502
C-H: C=CC(SC=Cc1cc[c]o1)C(N)=O + [H] (hydrogen atom) | 502
C-H: C=CC(SC=Cc1[c]cco1)C(N)=O + [H] (hydrogen atom) | 498
N-H: C=CC(SC=Cc1ccco1)C([NH])=O + [H] (hydrogen atom) | 471
C-H: [CH]=CC(SC=Cc1ccco1)C(N)=O + [H] (hydrogen atom) | 467
C-H: C=[C]C(SC=Cc1ccco1)C(N)=O + [H] (hydrogen atom) | 456
C-H: C=CC(S[C]=Cc1ccco1)C(N)=O + [H] (hydrogen atom) | 438
C-H: C=CC(SC=[C]c1ccco1)C(N)=O + [H] (hydrogen atom) | 438
C-N: C=CC([C]=O)SC=Cc1ccco1 + [NH2] (amino radical) | 417
C-S: C=CC([S])C(N)=O + [CH]=Cc1ccco1 | 370
C-C: [CH]=C (vinyl radical) + NC(=O)[CH]SC=Cc1ccco1 | 369
C-H: C=C[C](SC=Cc1ccco1)C(N)=O + [H] (hydrogen atom) | 327
C-C: C=C[CH]SC=Cc1ccco1 + N[C]=O | 284
C-S: C=C[CH]C(N)=O + [S]C=Cc1ccco1 | 184

C=CC(SC=Cc1cccs1)N(C)C

C-C: [CH]=CSC(C=C)N(C)C + [c]1cccs1 | 514
C-H: C=CC(SC=Cc1cc[c]s1)N(C)C + [H] (hydrogen atom) | 492
C-H: C=CC(SC=Cc1c[c]cs1)N(C)C + [H] (hydrogen atom) | 482
C-H: C=CC(SC=Cc1[c]ccs1)N(C)C + [H] (hydrogen atom) | 476
C-H: [CH]=CC(SC=Cc1cccs1)N(C)C + [H] (hydrogen atom) | 468
C-H: C=[C]C(SC=Cc1cccs1)N(C)C + [H] (hydrogen atom) | 451
C-H: C=CC(S[C]=Cc1cccs1)N(C)C + [H] (hydrogen atom) | 430
C-H: C=CC(SC=[C]c1cccs1)N(C)C + [H] (hydrogen atom) | 428
C-H: [CH2]N(C)C(C=C)SC=Cc1cccs1 + [H] (hydrogen atom) | 391
C-C: [CH]=C (vinyl radical) + CN(C)[CH]SC=Cc1cccs1 | 376
C-S: C=CC([S])N(C)C + [CH]=Cc1cccs1 | 365
C-H: C=C[C](SC=Cc1cccs1)N(C)C + [H] (hydrogen atom) | 334
C-N: C=CC([N]C)SC=Cc1cccs1 + [CH3] (methyl radical) | 327
C-N: C=C[CH]SC=Cc1cccs1 + C[N]C | 266
C-S: C=C[CH]N(C)C + [S]C=Cc1cccs1 | 179

C=CC(SC=Cc1ccncc1)C(=C)C

C-C: [CH]=CSC(C=C)C(=C)C + [c]1ccncc1 | 489
C-H: [CH]=C(C)C(C=C)SC=Cc1ccncc1 + [H] (hydrogen atom) | 468
C-H: [CH]=CC(SC=Cc1ccncc1)C(=C)C + [H] (hydrogen atom) | 466
C-H: C=CC(SC=Cc1[c]cncc1)C(=C)C + [H] (hydrogen atom) | 463
C-H: C=CC(SC=Cc1c[c]ncc1)C(=C)C + [H] (hydrogen atom) | 450
C-H: C=[C]C(SC=Cc1ccncc1)C(=C)C + [H] (hydrogen atom) | 445
C-H: C=CC(SC=[C]c1ccncc1)C(=C)C + [H] (hydrogen atom) | 439
C-H: C=CC(S[C]=Cc1ccncc1)C(=C)C + [H] (hydrogen atom) | 430
C-C: C=[C]C(C=C)SC=Cc1ccncc1 + [CH3] (methyl radical) | 418
C-H: [CH2]C(=C)C(C=C)SC=Cc1ccncc1 + [H] (hydrogen atom) | 375
C-S: C=CC([S])C(=C)C + [CH]=Cc1ccncc1 | 366
C-C: [CH]=C (vinyl radical) + C=C(C)[CH]SC=Cc1ccncc1 | 346
C-C: C=C[CH]SC=Cc1ccncc1 + C=[C]C | 336
C-H: C=C[C](SC=Cc1ccncc1)C(=C)C + [H] (hydrogen atom) | 324
C-S: C=C[CH]C(=C)C + [S]C=Cc1ccncc1 | 179

C=CC(SC=Cc1ccncc1)C(=O)OC

C-C: [CH]=CSC(C=C)C(=O)OC + [c]1ccncc1 | 489
C-H: C=CC(SC=Cc1[c]cncc1)C(=O)OC + [H] (hydrogen atom) | 472
C-H: [CH]=CC(SC=Cc1ccncc1)C(=O)OC + [H] (hydrogen atom) | 467
C-H: C=[C]C(SC=Cc1ccncc1)C(=O)OC + [H] (hydrogen atom) | 452
C-H: C=CC(SC=Cc1c[c]ncc1)C(=O)OC + [H] (hydrogen atom) | 450
C-H: C=CC(SC=[C]c1ccncc1)C(=O)OC + [H] (hydrogen atom) | 441
C-H: C=CC(S[C]=Cc1ccncc1)C(=O)OC + [H] (hydrogen atom) | 433
C-H: [CH2]OC(=O)C(C=C)SC=Cc1ccncc1 + [H] (hydrogen atom) | 421
C-O: C=CC([C]=O)SC=Cc1ccncc1 + C[O] (methoxy radical) | 421
C-S: C=CC([S])C(=O)OC + [CH]=Cc1ccncc1 | 369
C-O: C=CC(SC=Cc1ccncc1)C([O])=O + [CH3] (methyl radical) | 360
C-C: [CH]=C (vinyl radical) + COC(=O)[CH]SC=Cc1ccncc1 | 359
C-H: C=C[C](SC=Cc1ccncc1)C(=O)OC + [H] (hydrogen atom) | 330
C-C: C=C[CH]SC=Cc1ccncc1 + CO[C]=O | 308
C-S: C=C[CH]C(=O)OC + [S]C=Cc1ccncc1 | 192

C=CC(SC=Cc1ccncc1)S(C)=O

C-C: [CH]=CSC(C=C)S(C)=O + [c]1ccncc1 | 491
C-H: C=CC(SC=Cc1[c]cncc1)S(C)=O + [H] (hydrogen atom) | 474
C-H: [CH]=CC(SC=Cc1ccncc1)S(C)=O + [H] (hydrogen atom) | 466
C-H: C=[C]C(SC=Cc1ccncc1)S(C)=O + [H] (hydrogen atom) | 457
C-H: C=CC(SC=Cc1c[c]ncc1)S(C)=O + [H] (hydrogen atom) | 449
C-H: C=CC(SC=[C]c1ccncc1)S(C)=O + [H] (hydrogen atom) | 441
C-H: C=CC(S[C]=Cc1ccncc1)S(C)=O + [H] (hydrogen atom) | 436
C-H: [CH2]S(=O)C(C=C)SC=Cc1ccncc1 + [H] (hydrogen atom) | 426
C-C: [CH]=C (vinyl radical) + CS(=O)[CH]SC=Cc1ccncc1 | 389
C-S: C=CC([S])S(C)=O + [CH]=Cc1ccncc1 | 364
C-H: C=C[C](SC=Cc1ccncc1)S(C)=O + [H] (hydrogen atom) | 341
C-S: C=CC(SC=Cc1ccncc1)[S]=O + [CH3] (methyl radical) | 234
C-S: C=C[CH]S(C)=O + [S]C=Cc1ccncc1 | 215
C-S: C=C[CH]SC=Cc1ccncc1 + C[S]=O | 150

C=CC([SiH3])SC=CC#CC

C-C: [CH]=CSC([SiH3])C=C + [C]#CC | 581
C-C: [C]#CC=CSC([SiH3])C=C + [CH3] (methyl radical) | 499
C-H: [CH]=CC([SiH3])SC=CC#CC + [H] (hydrogen atom) | 466
C-H: C=[C]C([SiH3])SC=CC#CC + [H] (hydrogen atom) | 453
C-H: C=CC([SiH3])S[C]=CC#CC + [H] (hydrogen atom) | 446
C-H: C=CC([SiH3])SC=[C]C#CC + [H] (hydrogen atom) | 424
Si-H: C=CC([SiH2])SC=CC#CC + [H] (hydrogen atom) | 386
C-C: [CH]=C (vinyl radical) + CC#CC=CS[CH][SiH3] | 372
C-S: C=CC([SiH3])[S] + [CH]=CC#CC | 364
C-H: [CH2]C#CC=CSC([SiH3])C=C + [H] (hydrogen atom) | 362
C-H: C=C[C]([SiH3])SC=CC#CC + [H] (hydrogen atom) | 344
C-Si: C=C[CH]SC=CC#CC + [SiH3] | 282
C-S: C=C[CH][SiH3] + CC#CC=C[S] | 209

C=CC([SiH3])SC=CCc1ccccc1

C-H: C=CC([SiH3])SC=CCc1cc[c]cc1 + [H] (hydrogen atom) | 472
C-H: C=CC([SiH3])SC=CCc1[c]cccc1 + [H] (hydrogen atom) | 471
C-H: C=CC([SiH3])SC=CCc1c[c]ccc1 + [H] (hydrogen atom) | 471
C-H: [CH]=CC([SiH3])SC=CCc1ccccc1 + [H] (hydrogen atom) | 467
C-H: C=CC([SiH3])SC=[C]Cc1ccccc1 + [H] (hydrogen atom) | 452
C-H: C=[C]C([SiH3])SC=CCc1ccccc1 + [H] (hydrogen atom) | 451
C-H: C=CC([SiH3])S[C]=CCc1ccccc1 + [H] (hydrogen atom) | 432
Si-H: C=CC([SiH2])SC=CCc1ccccc1 + [H] (hydrogen atom) | 386
C-C: [CH]=CSC([SiH3])C=C + [CH2]c1ccccc1 (benzyl radical) | 374
C-C: [CH]=C (vinyl radical) + [SiH3][CH]SC=CCc1ccccc1 | 374
C-C: [CH2]C=CSC([SiH3])C=C + [c]1ccccc1 (phenyl radical) | 359
C-S: C=CC([SiH3])[S] + [CH]=CCc1ccccc1 | 355
C-H: C=C[C]([SiH3])SC=CCc1ccccc1 + [H] (hydrogen atom) | 335
C-H: C=CC([SiH3])SC=C[CH]c1ccccc1 + [H] (hydrogen atom) | 332
C-Si: C=C[CH]SC=CCc1ccccc1 + [SiH3] | 285
C-S: C=C[CH][SiH3] + [S]C=CCc1ccccc1 | 215